**Effects of one substituent, computed (gas phase, 298.15 K, from a machine-learned potential, ±2 kJ/mol)**

Bond dissociation enthalpy

substituent: molecule; product; bond dissociation enthalpy (kJ/mol)
- amino: NCC(N)CN; NC[C](N)CN + [H]; 372
- hydroxy: NCC(N)CO; NC[C](N)CO + [H]; 384
- fluoro: NCC(N)CF; NC[C](N)CF + [H]; 376
- methyl: CCC(N)CN; CC[C](N)CN + [H]; 379
- methoxycarbonyl: COC(=O)CC(N)CN; COC(=O)C[C](N)CN + [H]; 377
- ethyl: CCCC(N)CN; CCC[C](N)CN + [H]; 379
- tert-butyl: CC(C)(C)CC(N)CN; CC(C)(C)C[C](N)CN + [H]; 379
- methoxy: COCC(N)CN; COC[C](N)CN + [H]; 386

substituent: molecule; product; bond dissociation enthalpy (kJ/mol)
- methyl: CC(C)COC(=O)C(C)N; CC(C)CO[C]=O + C[CH]N; 361
- nitro: CC(C)COC(=O)C(N)[N+](=O)[O-]; CC(C)CO[C]=O + N[CH][N+](=O)[O-]; 312
- benzyl: CC(C)COC(=O)C(N)Cc1ccccc1; CC(C)CO[C]=O + N[CH]Cc1ccccc1; 364
- hydroxymethyl: CC(C)COC(=O)C(N)CO; CC(C)CO[C]=O + N[CH]CO; 367
- methylthio: CSC(N)C(=O)OCC(C)C; CS[CH]N + CC(C)CO[C]=O; 351
- formyl: CC(C)COC(=O)C(N)C=O; CC(C)CO[C]=O + N[CH]C=O; 280
- mercapto: CC(C)COC(=O)C(N)S; CC(C)CO[C]=O + N[CH]S; 347
- hydroxy: CC(C)COC(=O)C(N)O; CC(C)CO[C]=O + N[CH]O; 370

Loss of carbon dioxide

substituent: molecule; product; reaction enthalpy (kJ/mol)
- carbamoyl: N#CCNC(C(N)=O)C(=O)O; N#CCNCC(N)=O + O=C=O; -17
- methylthio: CSC(NCC#N)C(=O)O; CSCNCC#N + O=C=O; -35
- aminomethyl: N#CCNC(CN)C(=O)O; N#CCNCCN + O=C=O; -23
- 4-cyanophenyl: N#CCNC(C(=O)O)c1ccc(C#N)cc1; N#CCNCc1ccc(C#N)cc1 + O=C=O; -35
- fluoromethyl: N#CCNC(CF)C(=O)O; N#CCNCCF + O=C=O; -33
- H: N#CCNCC(=O)O; CNCC#N + O=C=O; -29